Distorted molecules: computed positions (Å), displacements from the relaxed shape (Å), forces (kJ/mol/Å, ±0.9) and work on the way back, half of force times distance (kJ/mol); atoms in the order of the SMILES, hydrogens last

## COc1ccc(COC(=S)CBr)cc1

25
positions, displacements, forces, work
C -1.343 4.115 -0.487 0.029 -0.024 -0.025 0.4 15.9 195.6 2.6
O -0.347 3.357 -1.085 -0.001 0.006 -0.052 64.6 -24.9 -3.4 0.0
C -0.010 2.231 -0.426 0.034 0.045 -0.020 -12.4 -152.2 52.7 4.2
C 0.981 1.417 -1.002 0.014 -0.008 -0.002 -25.7 -49.2 95.2 0.1
C 1.373 0.178 -0.448 0.024 -0.046 -0.013 -186.5 259.0 26.2 8.4
C 0.729 -0.245 0.707 -0.002 0.004 -0.020 12.8 -87.8 109.5 1.3
C 1.193 -1.581 1.333 0.030 -0.032 0.003 -53.6 128.2 -25.9 2.9
O 1.072 -2.637 0.381 0.023 -0.008 0.007 -66.4 -64.0 -34.3 0.6
C -0.158 -3.168 0.115 -0.011 -0.015 -0.028 67.7 156.9 169.7 3.9
S -1.526 -2.816 0.958 0.003 0.031 0.009 51.3 -30.4 -54.6 0.6
C -0.032 -4.099 -0.996 0.033 0.025 -0.002 -302.2 -99.8 -101.1 6.1
Br 0.104 -3.153 -2.687 -0.041 -0.006 -0.023 4.3 -0.4 7.7 0.2
C -0.283 0.533 1.319 -0.005 0.025 0.018 100.0 9.8 -149.2 1.5
C -0.661 1.764 0.732 0.008 0.035 -0.018 18.8 -68.9 67.1 1.7
H -2.280 3.587 -0.431 0.038 -0.008 0.003 -39.2 -26.3 -5.2 0.6
H -1.090 4.474 0.552 0.018 0.013 0.006 1.9 -54.8 -81.8 0.6
H -1.441 4.971 -1.067 0.033 -0.036 0.037 -31.5 136.5 -108.6 5.0
H 1.433 1.791 -1.875 -0.001 -0.006 0.026 54.0 26.0 -92.8 1.3
H 2.133 -0.351 -0.923 0.006 0.014 -0.019 101.2 -97.5 -52.6 -0.1
H 2.253 -1.547 1.608 0.031 0.001 0.033 -31.0 -10.8 -17.2 0.8
H 0.574 -1.775 2.201 -0.002 0.018 -0.013 1.0 -25.1 21.7 0.4
H 0.773 -4.746 -0.923 -0.037 0.014 -0.020 179.6 -79.5 17.6 4.1
H -0.949 -4.760 -1.052 0.029 -0.061 0.027 89.9 101.0 -5.1 1.8
H -0.770 0.151 2.203 0.013 0.009 0.018 -9.5 11.5 1.7 0.0
H -1.460 2.279 1.250 -0.003 -0.016 0.028 10.7 26.5 -33.0 0.7

Sum of the work: 49.3 kJ/mol. Energy above the relaxed shape: 49.3 kJ/mol

## C/C=N/COC(C)=O

17
positions, displacements, forces, work
C 1.966 -1.419 -1.978 -0.187 0.135 -0.037 735.2 -410.0 -260.6 91.6
C 1.305 -0.887 -0.932 0.165 0.042 0.112 -734.1 139.0 113.9 51.3
N 0.230 -1.621 -0.639 0.043 -0.008 -0.077 -31.5 338.7 121.2 6.7
C -0.795 -0.918 0.200 -0.016 0.096 -0.100 44.2 -564.6 383.7 46.6
O -0.568 0.413 0.491 -0.020 0.019 -0.010 576.9 -158.1 -513.5 4.7
C -1.291 0.938 1.302 0.148 -0.062 -0.006 -738.1 365.7 372.7 67.1
C -1.047 2.569 1.498 0.097 0.104 0.068 -128.4 -480.7 -301.0 41.5
O -2.344 0.345 1.614 0.003 -0.075 -0.229 130.0 155.8 109.6 18.2
H 2.228 -1.148 -2.988 0.035 -0.125 -0.095 -74.6 177.4 -11.3 11.9
H 1.877 -2.490 -2.174 -0.035 0.107 -0.058 -97.4 -7.6 67.2 0.7
H 2.999 -1.448 -1.510 -0.147 0.032 -0.016 16.1 -1.8 -87.2 0.5
H 1.319 0.208 -0.769 0.065 0.076 0.049 33.1 -70.2 54.6 0.3
H -0.624 -1.496 1.363 0.130 0.020 0.097 -59.4 133.6 -299.2 17.0
H -1.891 -1.258 0.036 -0.120 -0.112 0.165 196.2 115.8 -52.0 22.5
H -1.428 2.836 0.480 -0.171 -0.102 0.023 98.2 50.6 86.2 10.0
H -1.763 2.784 2.194 0.067 -0.129 0.055 -119.3 105.8 193.8 5.5
H -0.034 2.595 1.729 0.083 -0.016 -0.025 152.9 110.7 21.9 -5.2

Sum of the work: 390.8 kJ/mol. Energy above the relaxed shape: 400.9 kJ/mol

## C=C([SiH3])/C=C\P(C)C

21
positions, displacements, forces, work
C -1.568 -0.806 -1.225 -0.006 0.221 -0.018 -548.5 -1437.0 322.1 160.0
C -1.087 0.264 -1.505 -0.038 0.104 0.059 395.9 700.0 -261.9 -21.2
Si -2.034 1.425 -2.461 0.084 0.010 -0.025 -591.0 -43.1 511.0 31.4
C 0.310 0.553 -1.389 -0.041 0.037 -0.106 -253.7 -442.9 1255.9 69.6
C 0.914 0.266 -0.043 -0.075 -0.100 0.067 244.6 323.4 -865.4 54.3
P 0.249 -0.199 1.382 -0.013 0.057 -0.055 -233.7 -316.1 405.8 18.6
C 1.200 0.688 2.650 -0.106 -0.018 0.044 332.0 221.5 -85.7 21.5
C 1.152 -1.920 1.540 -0.002 -0.056 -0.015 302.2 636.7 677.0 23.2
H -0.946 -1.906 -0.742 0.006 -0.114 0.000 -126.8 356.8 -130.9 20.7
H -2.698 -1.292 -1.441 -0.098 -0.019 -0.052 278.8 206.8 57.9 17.1
H -3.482 0.785 -2.502 -0.035 -0.039 0.182 130.7 52.6 -40.0 7.0
H -1.529 1.666 -3.590 -0.033 -0.134 0.130 254.0 120.3 -557.2 48.5
H -2.343 2.655 -1.696 -0.082 0.018 -0.077 40.3 19.0 -12.9 1.0
H 0.763 0.890 -2.116 -0.134 -0.087 -0.014 483.8 324.6 -662.5 41.9
H 2.007 0.496 -0.091 -0.020 -0.193 -0.029 -65.4 -13.0 27.7 -1.5
H 0.959 1.854 2.650 -0.059 0.099 0.079 63.1 -240.0 -15.4 14.3
H 1.217 0.371 3.675 0.080 0.028 0.055 -96.4 -48.3 38.6 3.5
H 2.380 0.492 2.422 0.011 -0.127 0.049 -232.9 96.1 11.8 7.1
H 2.265 -1.781 1.497 0.041 -0.031 0.122 -78.3 24.2 -20.6 3.2
H 1.006 -2.266 2.582 0.001 0.010 0.029 -43.4 -21.8 -75.3 1.2
H 0.907 -2.479 0.839 0.159 0.090 0.007 -255.4 -519.8 -580.0 45.7

Sum of the work: 567.3 kJ/mol. Energy above the relaxed shape: 558.5 kJ/mol